# Geometry (calculated, isolated molecules, Å, at the energy minimum)

20
C5H10NO3P
C -2.0708 -1.7570 -0.2159
H -2.3983 -2.6367 0.3368
O 2.4747 0.5976 -0.3983
H 0.0719 -0.0495 -1.2516
H -1.5457 -2.0813 -1.1156
O 2.0876 1.1052 1.6788
C 0.4551 -1.8490 0.9591
C 0.4425 1.5823 0.0910
H -1.3282 0.9418 -0.8393
C 0.6794 2.6611 -0.9613
P -1.0018 -0.7337 0.8695
H 0.8137 -2.1315 -0.0318
H -2.9555 -1.1906 -0.5027
O -0.2208 3.0896 -1.6309
C -0.4383 0.4597 -0.4305
H 1.2662 -1.3849 1.5173
H 1.7108 3.0356 -1.0563
H 0.1593 -2.7495 1.4970
H 0.0195 2.0395 0.9852
N 1.7788 1.0515 0.4996
SMILES: CP(C)C[C@H](C=O)[N+](=O)[O-]

20
C7H7F3O3
O -4.0315 0.9390 -1.1255
C -1.7054 1.0849 -0.7862
H -1.5135 1.2683 -1.8473
O 2.1206 0.9634 2.1509
C 2.7129 -1.1809 -0.2116
C -2.9546 0.2437 -0.7170
C 1.4477 0.3536 1.3455
H -0.3686 -0.6213 -0.4729
C 1.8187 -1.0838 0.9996
H 0.1054 2.0110 1.0420
O -3.0066 -0.9041 -0.3646
F 3.0771 -2.4499 -0.4256
H -1.9016 2.0553 -0.3334
C 0.2741 0.9904 0.7210
H 2.3749 -1.4873 1.8415
H 0.9448 -1.7039 0.8143
C -0.5372 0.4003 -0.1611
F 2.1022 -0.7543 -1.3266
H -4.7847 0.3370 -1.0718
F 3.8252 -0.4612 -0.0713
SMILES: O=C(O)C/C=C/C(=O)CC(F)(F)F

20
C7H7F3O3
H -1.7952 2.2123 -1.3311
H -0.6450 -2.1407 0.7186
C -1.0609 1.5852 -1.8352
C 0.1013 2.4699 -2.2090
H -1.4834 1.1876 -2.7536
O 0.9359 -3.7117 2.0152
C -0.6501 0.4146 -0.9508
C 0.2709 -1.6637 1.0709
O 0.9743 -1.9302 3.3700
H 0.9798 -1.8203 0.2564
C 0.0623 -0.2113 1.3451
H 1.2460 -4.1200 2.8332
H 0.2670 0.1042 2.3603
O -0.6063 -0.7058 -1.4206
C -0.3412 0.7114 0.4595
C 0.7598 -2.4049 2.2859
H -0.4441 1.7375 0.7832
F -0.2860 3.4328 -3.0508
F 0.6400 3.0726 -1.1403
F 1.0749 1.7804 -2.8067
SMILES: O=C(O)C/C=C\C(=O)CC(F)(F)F

18
C7H6BrNO3
O -0.2680 -1.1972 -2.8992
H -3.2017 1.8164 1.2950
O -1.3091 1.2059 1.3678
H 2.7267 -0.6492 1.8473
H -1.1409 0.0941 -1.1535
Br -2.2213 2.7550 -0.7799
C 1.8778 -1.0346 -0.0829
C -0.3285 -0.0627 -0.4639
N 0.7430 -1.3700 -2.2347
O 1.7318 -1.9787 -2.6131
C 0.8028 0.2573 1.6487
H -2.8022 0.5111 0.1251
C 0.7705 -0.8057 -0.8764
H 2.7019 -1.6159 -0.4621
H 0.7921 0.6870 2.6395
C -2.4558 1.4108 0.6258
C -0.2981 0.4653 0.8185
C 1.8790 -0.4888 1.1979
SMILES: O=[N+]([O-])c1cccc(OCBr)c1

18
C5H8N4O
O -0.2786 -2.3513 0.4961
H -1.4432 -2.3548 -1.8234
H -0.0028 2.1942 1.4397
H -0.9592 2.9889 0.3907
H -0.0895 -1.4247 2.3457
C 0.6967 2.1734 -0.4731
H 0.6635 2.8271 -1.3402
C 0.4031 -2.1846 1.7444
N -0.4927 0.7612 -2.0302
C 0.1118 0.8435 -0.8598
H 0.3492 -3.1524 2.2283
C -0.9846 -1.4202 -1.5346
C -0.3208 -1.2826 -0.2938
N 0.0058 2.8144 0.6402
H 1.7386 2.0268 -0.1897
N -1.0611 -0.4162 -2.3715
N 0.2276 -0.1497 0.0553
H 1.4363 -1.8931 1.5758
SMILES: COc1cnnc(CN)n1

29
C13H12BNO2
H 2.5201 -1.0229 0.0318
N -3.3576 -2.7916 -4.1668
H 3.2345 1.2473 0.3324
H -1.1953 0.6260 -0.2349
H 2.1238 2.5203 2.1798
C -0.2653 -2.6199 -0.4653
C -2.7020 -2.4702 -3.2677
H 0.3816 -3.3446 0.0121
H 0.8561 -1.8093 1.7031
C 0.6150 -0.8933 1.1529
C -0.3008 -1.3106 0.0140
C 1.8989 -0.3354 0.5936
H 0.0378 4.7671 0.3099
C -1.8875 -2.0762 -2.1548
H -1.0191 -4.0237 -1.9088
O 0.5633 2.7113 -0.8121
H -2.5924 -0.0483 -2.1572
B 0.8306 3.0103 0.4904
C -0.0396 0.0720 2.0997
C 1.4865 1.9595 1.4901
C 2.2919 0.9288 0.7627
H 0.8676 1.8319 -1.0525
C 0.3574 1.3353 2.2627
O 0.4713 4.2276 0.9751
C -1.0490 -3.0081 -1.5422
C -1.9370 -0.7635 -1.6818
H -0.8780 -0.3038 2.6735
H -0.1650 1.9733 2.9644
C -1.1475 -0.3895 -0.6043
SMILES: N#Cc1ccc([C@@H]2C=C[C@H](B(O)O)C=C2)cc1